Distorted molecules, computed positions (Å), relaxed positions (Å), forces (kcal/mol/Å, ±0.2) and work on the way back, half of force times distance (kcal/mol). Atoms in the order of the SMILES, hydrogens last

N#Cc1ccc(N2C[C@@H]2CCl)cc1:

atom x y z x0 y0 z0 Fx Fy Fz work
N1 3.078 -4.640 -0.278 2.991 -4.607 -0.248 -73.8 103.2 29.4 5.4
C2 2.389 -3.658 -0.050 2.352 -3.651 -0.106 46.0 -65.8 -44.8 0.2
C3 1.577 -2.370 0.031 1.567 -2.466 0.065 -27.5 -156.6 -69.0 6.5
C4 1.989 -1.569 0.964 1.948 -1.507 1.005 -61.5 80.2 -6.6 3.6
C5 1.213 -0.430 1.048 1.191 -0.357 1.167 -68.3 128.1 62.3 9.1
C6 -0.063 -0.186 0.430 0.048 -0.156 0.394 28.5 -47.5 -50.7 1.8
N7 -0.822 1.058 0.572 -0.768 0.969 0.605 39.5 -88.0 59.5 6.0
C8 -0.081 2.274 0.514 -0.165 2.294 0.616 75.4 124.2 158.4 6.2
C9 -1.030 2.008 -0.409 -1.036 1.858 -0.510 5.7 -64.1 -216.4 15.7
C10 -2.377 2.445 -0.653 -2.436 2.357 -0.639 3.8 -58.3 -55.6 2.1
Cl11 -3.396 1.030 -1.377 -3.443 1.163 -1.510 22.0 24.2 -3.0 1.3
C12 -0.470 -1.278 -0.577 -0.336 -1.118 -0.544 343.3 34.1 311.5 30.9
C13 0.282 -2.333 -0.712 0.420 -2.265 -0.708 126.0 86.8 155.4 12.0
H14 2.813 -1.678 1.515 2.833 -1.665 1.603 70.3 -12.4 44.1 2.6
H15 1.443 0.472 1.816 1.478 0.384 1.899 -0.6 -53.8 -39.6 0.7
H16 1.097 2.360 0.343 0.897 2.361 0.414 -67.5 -8.8 3.5 6.9
H17 -0.557 3.090 1.341 -0.547 2.970 1.366 47.4 -49.2 -40.2 2.7
H18 -0.488 1.695 -1.386 -0.534 1.623 -1.443 -25.3 12.7 22.9 -0.5
H19 -2.813 2.404 0.210 -2.883 2.500 0.341 -62.5 15.1 118.3 10.7
H20 -2.554 3.323 -1.148 -2.479 3.280 -1.209 -6.2 43.0 -36.3 0.0
H21 -1.144 -1.114 -1.017 -1.231 -0.959 -1.128 -390.4 86.0 -255.5 37.8
H22 0.213 -2.896 -1.443 0.128 -3.012 -1.432 -24.4 -133.1 -147.8 7.9

Sum of the work: 169.2 kcal/mol. Energy above the relaxed shape: 159.4 kcal/mol

C[S@@](=O)/C=C/C=C\C=C/B(O)O:

atom x y z x0 y0 z0 Fx Fy Fz work
C1 0.068 -0.516 -4.773 0.068 -0.516 -4.773 -0.2 -0.3 0.5 0.0
S2 1.352 -0.942 -3.589 1.352 -0.942 -3.589 -0.2 0.3 0.2 0.0
O3 2.635 -0.563 -4.225 2.635 -0.563 -4.225 0.1 -0.1 -0.1 0.0
C4 0.949 0.317 -2.416 0.949 0.317 -2.416 -0.3 -0.8 0.7 0.0
C5 0.600 -0.007 -1.162 0.600 -0.007 -1.162 0.3 0.4 -1.0 0.0
C6 0.295 0.983 -0.151 0.295 0.983 -0.151 0.0 5.3 0.0 0.0
C7 -0.075 0.734 1.126 -0.075 0.734 1.126 2.6 -32.1 -8.8 0.0
C8 -0.221 -0.653 1.651 -0.235 -0.586 1.703 -29.6 109.6 101.9 6.5
C9 -0.600 -0.843 2.979 -0.600 -0.843 2.979 13.0 -12.2 -45.1 0.0
B10 -0.926 0.170 4.120 -0.926 0.170 4.120 0.6 2.0 -3.0 0.0
O11 -0.879 1.517 3.925 -0.879 1.517 3.925 0.0 0.4 0.2 0.0
O12 -1.279 -0.262 5.370 -1.279 -0.262 5.370 0.4 -0.9 -1.2 0.0
H13 0.193 -1.181 -5.624 0.193 -1.181 -5.624 0.0 -0.1 -0.2 0.0
H14 0.213 0.517 -5.081 0.213 0.517 -5.081 0.0 0.4 -0.1 0.0
H15 -0.910 -0.660 -4.316 -0.910 -0.660 -4.316 0.2 0.0 -0.2 0.0
H16 1.068 1.340 -2.758 1.068 1.340 -2.758 0.0 0.3 -0.1 0.0
H17 0.544 -1.058 -0.906 0.544 -1.058 -0.906 0.2 0.0 -0.2 0.0
H18 0.379 2.017 -0.463 0.379 2.017 -0.463 0.3 0.0 -0.7 0.0
H19 -0.268 1.574 1.777 -0.268 1.574 1.777 -0.9 -4.8 3.1 0.0
H20 -0.046 -1.431 1.052 -0.046 -1.431 1.052 14.6 -66.5 -50.1 0.0
H21 -0.668 -1.898 3.233 -0.668 -1.898 3.233 -1.2 -0.9 4.2 0.0
H22 -1.108 1.990 4.728 -1.108 1.990 4.728 0.1 -0.1 -0.1 0.0
H23 -1.299 -1.215 5.455 -1.299 -1.215 5.455 0.1 0.2 -0.1 0.0

Sum of the work: 6.5 kcal/mol. Energy above the relaxed shape: 6.3 kcal/mol